**Proton affinities (calculated, isolated molecules, 298.15 K, ±0.5 kcal/mol)**

COc1nc(O)c[nH]1:

ion formed: atom, proton affinity (kcal/mol)
COc1[nH]cc(O)[nH+]1: N, 222.5
COc1nc([OH2+])c[nH]1: O, 180.9
C[OH+]c1nc(O)c[nH]1: O, 175.0

COc1nc(S(C)(=O)=O)c[nH]1:

COc1[nH]cc(S(C)(=O)=O)[nH+]1: N, 217.2
COc1nc(S(C)(=O)=[OH+])c[nH]1: O, 203.9
C[OH+]c1nc(S(C)(=O)=O)c[nH]1: O, 167.2